Enthalpies of isomers of C12H12ClNOS, calculated (gas phase, 298.15 K, ±0.03 eV)

isomer,ΔH relative to the lowest isomer listed (eV)
C=C[C@H](S/C=C/C(N)=O)c1ccc(Cl)cc1,0.682
N[C@](O)(Cc1ccc(Cl)cc1)c1cccs1,0.000